**Calculated electron affinities of radicals (gas phase, 298.15 K, ±2 kJ/mol)**

| radical | anion | electron affinity (kJ/mol) |
| --- | --- | --- |
| [CH2]C(=O)C1CCCCC1 | [CH2-]C(=O)C1CCCCC1 | 182.6 |
| CC(=O)[C]1CCCCC1 | CC(=O)[C-]1CCCCC1 | 143.0 |
| COc1cc([O])[nH]n1 | COc1cc([O-])[nH]n1 | 216.9 |
| COC1=N[N]C(O)=C1 | COc1cc(O)[n-]n1 | 233.0 |
| [O]c1cccnc1CO | [O-]c1cccnc1CO | 276.4 |
| C=CC[N]C=CC(C)=O | C=CC[N-]C=CC(C)=O | 228.7 |
| [CH2]C(=O)C=CNCC=C | C=CCNC=CC([CH2-])=O | 177.6 |
| N=CC=C[S] | N=CC=C[S-] | 255.7 |
| CCc1ccnc([NH])c1 | CCc1ccnc([NH-])c1 | 191.5 |
| [CH2]C(=O)NCN=[N+]=[N-] | [CH2-]C(=O)NCN=[N+]=[N-] | 181.9 |
| CC(=O)[N]CN=[N+]=[N-] | CC(=O)[N-]CN=[N+]=[N-] | 309.7 |
| CC(C)[CH]C(=O)NCS | CC(C)[CH-]C(=O)NCS | 172.5 |
| CC(C)CC(=O)[N]CS | CC(C)CC(=O)[N-]CS | 300.2 |
| CC(C)CC(=O)NC[S] | CC(C)CC(=O)NC[S-] | 246.3 |
| COC1CCC=C1[O] | COC1CCC=C1[O-] | 178.9 |
| [NH]CCC#CCCN | [NH-]CCC#CCCN | 96.3 |